Conformers, computed (gas phase, atoms numbered as in the SMILES, hydrogens last, from a machine-learned potential, ±0.1 kcal/mol)

**CC(C)(C)[C@H]1N[C@H]1C1CCC1**

conformer: shape, ΔE (kcal/mol)
- 1: C1-C2-C5-N6 79°; N6-C7-C8-C9 -104°, 0.00
- 2: C1-C2-C5-N6 -45°; N6-C7-C8-C9 159°, 1.20
- 3: C1-C2-C5-N6 -162°; N6-C7-C8-C9 -8°, 1.72
- 4: C1-C2-C5-N6 106°; N6-C7-C8-C9 176°, 3.79
- 5: C1-C2-C5-N6 86°; N6-C7-C8-C9 -15°, 5.39

**CC(C)(C)[C@H]1N[C@@H]1C1CCC1**

- 1: C1-C2-C5-N6 -166°; N6-C7-C8-C9 -167°, 0.00
- 2: C1-C2-C5-N6 -164°; N6-C7-C8-C9 -37°, 0.51
- 3: C1-C2-C5-N6 77°; N6-C7-C8-C9 -54°, 0.72
- 4: C1-C2-C5-N6 -42°; N6-C7-C8-C9 -164°, 1.12
- 5: C1-C2-C5-N6 -48°; N6-C7-C8-C9 -36°, 1.73

**CC(C)(C)[C@H]1N[C@@H]1CCl**

- 1: C1-C2-C5-N6 -44°; N6-C7-C8-Cl9 -155°, 0.00
- 2: C1-C2-C5-N6 -44°; N6-C7-C8-Cl9 74°, 0.08

**CC(C)(C)[C@H]1N[C@H]1Cc1ccccc1**

- 1: C1-C2-C5-N6 -165°; N6-C7-C8-C9 -89°; C7-C8-C9-C10 -102°, 0.00
- 2: C1-C2-C5-N6 -40°; N6-C7-C8-C9 146°; C7-C8-C9-C10 33°, 0.13
- 3: C1-C2-C5-N6 82°; N6-C7-C8-C9 159°; C7-C8-C9-C10 -118°, 0.53
- 4: C1-C2-C5-N6 -171°; N6-C7-C8-C9 152°; C7-C8-C9-C10 19°, 2.71

**CC(C)(C)[C@H]1N[C@@H]1Cc1ccccc1**

- 1: C1-C2-C5-N6 -44°; N6-C7-C8-C9 -39°; C7-C8-C9-C10 -91°, 0.00
- 2: C1-C2-C5-N6 75°; N6-C7-C8-C9 -162°; C7-C8-C9-C10 81°, 0.36
- 3: C1-C2-C5-N6 -166°; N6-C7-C8-C9 -165°; C7-C8-C9-C10 -103°, 0.39
- 4: C1-C2-C5-N6 -160°; N6-C7-C8-C9 -151°; C7-C8-C9-C10 98°, 1.21

**CC(C)(C)[C@H]1N[C@H]1N**

- 1: C1-C2-C5-N6 81°; N6-C7-N8-H21 25°, 0.00
- 2: C1-C2-C5-N6 -144°; N6-C7-N8-H21 -88°, 0.82
- 3: C1-C2-C5-N6 -166°; N6-C7-N8-H21 -176°, 4.15